**Geometry and vibrations of CC(=O)Oc1cc(-c2cccs2)no1, C9H7NO3S, computed (gas phase, Å, at the energy minimum)**

Vibrational wavenumbers, cm⁻¹: 24, 44, 66, 80, 92, 117, 170, 256, 268, 348, 381, 399, 460, 506, 579, 585, 604, 663, 674, 709, 717, 764, 767, 798, 848, 868, 904, 918, 934, 967, 1016, 1037, 1063, 1072, 1080, 1103, 1198, 1238, 1260, 1331, 1378, 1413, 1440, 1480, 1486, 1494, 1513, 1598, 1641, 1843, 3069, 3145, 3188, 3214, 3229, 3254, 3328
Zero-point energy: 92.4 kcal/mol
Entropy at 298.15 K (vibrations below 60 cm^-1 counted as 60): 473.4 J/(mol K)
Rotational constants (GHz): 2.005, 0.277, 0.244

21
C9H7NO3S
C -1.42 -3.44 2.97
C -1.11 -2.51 1.84
O -1.44 -2.63 0.70
O -0.36 -1.46 2.31
C 0.03 -0.49 1.46
C -0.10 -0.23 0.13
C 0.61 1.00 -0.00
C 0.80 1.77 -1.21
C 0.34 1.47 -2.47
C 0.71 2.45 -3.43
C 1.44 3.46 -2.89
S 1.69 3.25 -1.21
N 1.11 1.41 1.14
O 0.74 0.45 2.08
H -2.00 -4.28 2.59
H -0.49 -3.80 3.41
H -1.97 -2.91 3.74
H -0.62 -0.81 -0.61
H -0.24 0.59 -2.69
H 0.44 2.40 -4.48
H 1.85 4.33 -3.38